Reaction enthalpies from bond strengths (calculated, isolated molecules, 298.15 K, bond dissociation enthalpies in kJ/mol, ±2 kJ/mol)

N#CC1CCN(N)C1 + hydrogen chloride, Cl → N#CC1CN(N)CC1Cl + hydrogen, [H][H]; broken C-H in N#CC1CCN(N)C1 414, Cl-H in hydrogen chloride, Cl 431; formed C-Cl in N#CC1CN(N)CC1Cl 341, H-H in hydrogen, [H][H] 435; ΔH 845 - 776 = 69 kJ/mol